# Reaction enthalpies from bond strengths, computed (isolated molecules, 298.15 K, bond dissociation enthalpies in kcal/mol, machine-learned potential, ±0.6 kcal/mol)

COC(=O)c1coc(NC(C)=O)n1 + OO -> CC(=O)O + COC(=O)c1coc(NO)n1: ΔH -25.6 kcal/mol
  broken: C-N in COC(=O)c1coc(NC(C)=O)n1 79.3, O-O in OO 50.1
  formed: C-O in CC(=O)O 109.3, N-O in COC(=O)c1coc(NO)n1 45.7